## Geometry and vibrations of CC(=O)[C@@H]1SCC[C@@H](O)[C@H]1C#CN1CCC[C@@H]1NO, C13H20N2O3S, computed (gas phase, Å, at the energy minimum)

39
CC(=O)[C@@H]1SCC[C@@H](O)[C@H]1C#CN1CCC[C@@H]1NO
C 2.6000 4.5864 0.5363
C 2.1895 3.4356 -0.3451
O 2.4629 3.3988 -1.5261
C 1.4140 2.3221 0.3348
S 2.6264 1.2774 1.1962
C 3.2896 0.4091 -0.2438
C 2.1978 -0.3223 -1.0084
C 1.1976 0.6353 -1.6358
O 0.2442 -0.0644 -2.4100
C 0.4797 1.5251 -0.5918
C -0.4511 0.7143 0.1960
C -1.1562 -0.1329 0.6978
N -1.9945 -1.0574 1.1848
C -1.4462 -2.2049 1.9283
C -2.2234 -3.4110 1.4030
C -3.5240 -2.8056 0.8729
C -3.1288 -1.4370 0.3295
N -2.8535 -1.4276 -1.0971
O -1.6517 -2.1866 -1.3384
H 1.7195 5.2006 0.7338
H 2.9787 4.2284 1.4913
H 3.3486 5.1885 0.0313
H 0.8208 2.7544 1.1426
H 4.0252 -0.2846 0.1607
H 3.8106 1.1185 -0.8885
H 2.6420 -0.9119 -1.8124
H 1.6730 -1.0071 -0.3367
H 1.7165 1.2952 -2.3270
H -0.1996 -0.7072 -1.8406
H -0.1021 2.2531 -1.1650
H -1.6061 -2.0562 2.9971
H -0.3754 -2.2871 1.7490
H -1.6727 -3.8773 0.5907
H -2.3966 -4.1536 2.1787
H -4.0020 -3.4044 0.1020
H -4.2342 -2.6660 1.6877
H -3.9324 -0.7054 0.4360
H -2.5799 -0.4787 -1.3439
H -1.9063 -2.7537 -2.0699

Frequencies (harmonic, cm-1): 27, 34, 52, 54, 59, 93, 98, 114, 124, 145, 168, 188, 203, 218, 257, 279, 288, 305, 335, 346, 367, 379, 418, 469, 482, 501, 536, 559, 572, 579, 593, 640, 672, 686, 696, 734, 792, 796, 851, 864, 886, 907, 916, 927, 948, 964, 977, 1012, 1023, 1034, 1039, 1050, 1066, 1099, 1123, 1126, 1139, 1161, 1163, 1185, 1198, 1212, 1231, 1236, 1271, 1278, 1297, 1307, 1314, 1322, 1336, 1347, 1353, 1356, 1359, 1380, 1386, 1395, 1405, 1418, 1443, 1472, 1473, 1483, 1489, 1489, 1501, 1523, 1532, 1762, 2300, 3030, 3033, 3042, 3043, 3050, 3055, 3068, 3070, 3082, 3083, 3095, 3111, 3120, 3122, 3128, 3142, 3166, 3452, 3720, 3832
Zero-point energy: 8.904 eV
Entropy at 298.15 K (vibrations below 60 cm^-1 counted as 60): 605.9 J/(mol K)
Rotational constants (GHz): 0.720, 0.184, 0.177